Computed conformers of N[C@](O)(C[N+](=O)[O-])c1ccc([N+](=O)[O-])cc1 (gas phase, atoms numbered as in the SMILES, hydrogens last, ±0.4 kJ/mol):

| conformer | shape | energy above the lowest (kJ/mol) |
| --- | --- | --- |
| 1 | H17-N1-C2-O3 -63°; N1-C2-O3-H19 -66°; N1-C2-C4-N5 56°; C2-C4-N5-O6 -151°; N1-C2-C8-C9 41°; hydrogen bond O3-H···O7 2.04 Å | 0.00 |
| 2 | H17-N1-C2-O3 46°; N1-C2-O3-H19 -158°; N1-C2-C4-N5 -174°; C2-C4-N5-O6 129°; N1-C2-C8-C9 49°; hydrogen bond O3-H···O7 1.94 Å | 3.68 |
| 3 | H17-N1-C2-O3 154°; N1-C2-O3-H19 -26°; N1-C2-C4-N5 -73°; C2-C4-N5-O6 -113°; N1-C2-C8-C9 -144°; hydrogen bond N1-H···O7 2.16 Å | 8.83 |
| 4 | H17-N1-C2-O3 -176°; N1-C2-O3-H19 -67°; N1-C2-C4-N5 50°; C2-C4-N5-O6 60°; N1-C2-C8-C9 54°; hydrogen bond O3-H···O6 2.02 Å | 10.27 |
| 5 | H17-N1-C2-O3 169°; N1-C2-O3-H19 52°; N1-C2-C4-N5 -72°; C2-C4-N5-O6 -114°; N1-C2-C8-C9 22° | 15.27 |